Electron affinities of radicals, computed (isolated molecules, 298.15 K, from a machine-learned potential, ±0.5 kcal/mol):

radical              anion                 electron affinity (kcal/mol)
CC(C)(C)c1ccncc1[S]  CC(C)(C)c1ccncc1[S-]  61.6